Computed positions (Å), relaxed molecules. Atoms in the order of the SMILES, hydrogens last

C=C[C@@H](OC(=O)COc1ccccc1)C(C)=O

atom x y z
C1 1.428 -3.550 0.572
C2 1.061 -2.271 0.576
C3 1.461 -1.305 -0.492
O4 0.270 -0.651 -0.932
C5 0.470 0.231 -1.916
O6 1.528 0.408 -2.464
C7 -0.778 1.004 -2.290
O8 -1.960 0.604 -1.655
C9 -2.199 1.062 -0.387
C10 -3.483 0.820 0.096
C11 -3.831 1.241 1.371
C12 -2.905 1.906 2.170
C13 -1.627 2.135 1.682
C14 -1.260 1.715 0.404
C15 2.441 -0.277 0.093
C16 3.886 -0.678 0.066
O17 2.043 0.766 0.552
H18 1.147 -4.214 1.376
H19 2.013 -3.965 -0.238
H20 0.467 -1.855 1.379
H21 1.936 -1.817 -1.330
H22 -0.562 2.062 -2.124
H23 -0.931 0.857 -3.357
H24 -4.188 0.307 -0.541
H25 -4.830 1.051 1.738
H26 -3.176 2.235 3.163
H27 -0.891 2.635 2.295
H28 -0.243 1.868 0.076
H29 4.240 -0.584 -0.962
H30 4.005 -1.719 0.366
H31 4.464 -0.026 0.711

Bonds of each atom but hydrogen, with their lengths:
C1: C2 1.331, H18 1.080, H19 1.082
C2: C1 1.331, C3 1.495, H20 1.082
C3: C2 1.495, O4 1.428, C15 1.536, H21 1.091
O4: C3 1.428, C5 1.336
C5: O4 1.336, O6 1.205, C7 1.515
O6: C5 1.205
C7: C5 1.515, O8 1.400, H22 1.093, H23 1.088
O8: C7 1.400, C9 1.369
C9: O8 1.369, C10 1.393, C14 1.391
C10: C9 1.393, C11 1.387, H24 1.080
C11: C10 1.387, C12 1.392, H25 1.081
C12: C11 1.392, C13 1.387, H26 1.081
C13: C12 1.387, C14 1.394, H27 1.080
C14: C9 1.391, C13 1.394, H28 1.079
C15: C3 1.536, C16 1.500, O17 1.207
C16: C15 1.500, H29 1.091, H30 1.090, H31 1.084
O17: C15 1.207

Angles: C1–C2–C3 123°, C2–C3–O4 107°, C2–C3–C15 109°, O4–C3–C15 110°, C3–O4–C5 114°, O4–C5–O6 124°, O4–C5–C7 113°, O6–C5–C7 122°, C5–C7–O8 116°, C7–O8–C9 118°, O8–C9–C10 115°, O8–C9–C14 124°, C10–C9–C14 120°, C9–C10–C11 120°, C10–C11–C12 120°, C11–C12–C13 119°, C12–C13–C14 121°, C9–C14–C13 119°, C3–C15–C16 115°, C3–C15–O17 121°, C16–C15–O17 124°

C3 [C@@H]: H21, O4, C15 clockwise seen from C2

C=C[C@@H](N/C=C/[SiH3])c1ccc(C#N)cc1

atom x y z
C1 2.190 2.165 -2.199
C2 1.278 1.202 -2.104
C3 0.401 1.003 -0.898
N4 -0.985 1.150 -1.294
C5 -1.965 1.344 -0.342
C6 -1.851 1.162 0.988
Si7 -3.297 1.410 2.097
C8 0.680 -0.363 -0.294
C9 1.772 -0.513 0.560
C10 2.084 -1.751 1.100
C11 1.297 -2.858 0.782
C12 1.608 -4.142 1.340
N13 1.859 -5.179 1.792
C14 0.203 -2.717 -0.073
C15 -0.102 -1.471 -0.605
H16 2.809 2.266 -3.078
H17 2.344 2.873 -1.395
H18 1.135 0.493 -2.912
H19 0.661 1.760 -0.147
H20 -1.119 1.665 -2.148
H21 -2.914 1.646 -0.772
H22 -0.896 0.846 1.394
H23 -3.024 2.428 3.133
H24 -4.437 1.863 1.270
H25 -3.681 0.167 2.800
H26 2.382 0.347 0.803
H27 2.928 -1.865 1.766
H28 -0.404 -3.579 -0.309
H29 -0.958 -1.350 -1.253

Bonds of each atom but hydrogen, with their lengths:
C1: C2 1.330, H16 1.080, H17 1.082
C2: C1 1.330, C3 1.504, H18 1.084
C3: C2 1.504, N4 1.449, C8 1.519, H19 1.098
N4: C3 1.449, C5 1.380, H20 1.006
C5: N4 1.380, C6 1.347, H21 1.085
C6: C5 1.347, Si7 1.839, H22 1.085
Si7: C6 1.839, H23 1.478, H24 1.479, H25 1.479
C8: C3 1.519, C9 1.394, C15 1.391
C9: C8 1.394, C10 1.386, H26 1.082
C10: C9 1.386, C11 1.395, H27 1.081
C11: C10 1.395, C12 1.434, C14 1.396
C12: C11 1.434, N13 1.159
N13: C12 1.159
C14: C11 1.396, C15 1.389, H28 1.080
C15: C8 1.391, C14 1.389, H29 1.080

Angles: C1–C2–C3 124°, C2–C3–N4 109°, C2–C3–C8 109°, N4–C3–C8 112°, C3–N4–C5 120°, N4–C5–C6 127°, C5–C6–Si7 121°, C3–C8–C9 119°, C3–C8–C15 122°, C9–C8–C15 119°, C8–C9–C10 121°, C9–C10–C11 120°, C10–C11–C12 120°, C10–C11–C14 120°, C12–C11–C14 120°, C11–C12–N13 180°, C11–C14–C15 120°, C8–C15–C14 120°

C3 [C@@H]: H19, N4, C8 clockwise seen from C2
C5=C6 E: N4 and Si7 on opposite sides

CC[C@H]1CC[C@H](F)CC1

atom x y z
C1 2.903 0.735 0.370
C2 1.954 -0.450 0.245
C3 0.479 -0.091 0.384
C4 0.003 0.853 -0.720
C5 -1.486 1.168 -0.600
C6 -2.297 -0.107 -0.593
F7 -3.648 0.210 -0.435
C8 -1.869 -1.035 0.519
C9 -0.383 -1.352 0.388
H10 3.941 0.408 0.350
H11 2.738 1.266 1.309
H12 2.768 1.447 -0.442
H13 2.106 -0.943 -0.720
H14 2.203 -1.191 1.010
H15 0.338 0.418 1.345
H16 0.201 0.382 -1.690
H17 0.570 1.783 -0.702
H18 -1.818 1.809 -1.416
H19 -1.680 1.698 0.337
H20 -2.211 -0.612 -1.559
H21 -2.470 -1.944 0.491
H22 -2.064 -0.538 1.472
H23 -0.207 -1.900 -0.544
H24 -0.071 -2.013 1.200

Bonds of each atom but hydrogen, with their lengths:
C1: C2 1.523, H10 1.088, H11 1.091, H12 1.088
C2: C1 1.523, C3 1.524, H13 1.094, H14 1.094
C3: C2 1.524, C4 1.529, C9 1.527, H15 1.097
C4: C3 1.529, C5 1.527, H16 1.096, H17 1.089
C5: C4 1.527, C6 1.511, H18 1.089, H19 1.094
C6: C5 1.511, F7 1.397, C8 1.510, H20 1.093
F7: C6 1.397
C8: C6 1.510, C9 1.525, H21 1.090, H22 1.092
C9: C3 1.527, C8 1.525, H23 1.095, H24 1.093

Angles: C1–C2–C3 114°, C2–C3–C4 112°, C2–C3–C9 111°, C4–C3–C9 110°, C3–C4–C5 112°, C4–C5–C6 110°, C5–C6–F7 109°, C5–C6–C8 112°, F7–C6–C8 109°, C6–C8–C9 110°, C3–C9–C8 112°

C6 [C@H]: H20, F7, C8 anticlockwise seen from C5

C=CCC/C(=N/O)c1ccco1

atom x y z
C1 3.592 0.030 1.333
C2 2.944 -0.722 0.446
C3 1.689 -0.308 -0.254
C4 0.529 -1.260 0.065
C5 -0.733 -0.876 -0.654
N6 -1.031 -1.605 -1.671
O7 -2.194 -1.171 -2.320
C8 -1.486 0.272 -0.181
C9 -2.597 0.957 -0.591
C10 -2.798 2.005 0.355
C11 -1.805 1.885 1.269
O12 -0.997 0.843 0.966
H13 3.236 1.019 1.591
H14 4.494 -0.316 1.818
H15 3.326 -1.710 0.209
H16 1.426 0.709 0.036
H17 1.847 -0.313 -1.336
H18 0.353 -1.265 1.140
H19 0.787 -2.272 -0.244
H20 -2.275 -1.815 -3.027
H21 -3.185 0.733 -1.458
H22 -3.579 2.744 0.355
H23 -1.544 2.438 2.153

Bonds of each atom but hydrogen, with their lengths:
C1: C2 1.331, H13 1.082, H14 1.081
C2: C1 1.331, C3 1.495, H15 1.085
C3: C2 1.495, C4 1.534, H16 1.090, H17 1.093
C4: C3 1.534, C5 1.502, H18 1.089, H19 1.089
C5: C4 1.502, N6 1.286, C8 1.452
N6: C5 1.286, O7 1.401
O7: N6 1.401, H20 0.960
C8: C5 1.452, C9 1.368, O12 1.371
C9: C8 1.368, C10 1.426, H21 1.071
C10: C9 1.426, C11 1.355, H22 1.075
C11: C10 1.355, O12 1.353, H23 1.075
O12: C8 1.371, C11 1.353

Angles: C1–C2–C3 124°, C2–C3–C4 111°, C3–C4–C5 112°, C4–C5–N6 115°, C4–C5–C8 119°, N6–C5–C8 126°, C5–N6–O7 113°, C5–C8–C9 136°, C5–C8–O12 115°, C9–C8–O12 109°, C8–C9–C10 106°, C9–C10–C11 106°, C10–C11–O12 111°, C8–O12–C11 107°

C5=N6 Z: C8 and O7 on the same side

CN(C)[C@@H]1O[C@H]1CN

atom x y z
C1 -2.035 0.681 0.503
N2 -1.358 -0.603 0.590
C3 -1.482 -1.176 1.924
C4 -0.016 -0.610 0.166
O5 0.910 0.396 0.667
C6 0.581 0.363 -0.737
C7 1.719 -0.001 -1.640
N8 2.608 1.151 -1.756
H9 -2.100 1.002 -0.533
H10 -3.049 0.557 0.878
H11 -1.538 1.460 1.092
H12 -1.037 -0.536 2.695
H13 -2.535 -1.321 2.155
H14 -0.988 -2.145 1.950
H15 0.414 -1.605 0.194
H16 0.000 1.217 -1.062
H17 1.324 -0.237 -2.630
H18 2.203 -0.900 -1.245
H19 3.387 0.939 -2.363
H20 2.993 1.365 -0.845

Bonds of each atom but hydrogen, with their lengths:
C1: N2 1.454, H9 1.087, H10 1.088, H11 1.096
N2: C1 1.454, C3 1.457, C4 1.407
C3: N2 1.457, H12 1.096, H13 1.088, H14 1.088
C4: N2 1.407, O5 1.456, C6 1.456, H15 1.084
O5: C4 1.456, C6 1.442
C6: C4 1.456, O5 1.442, C7 1.498, H16 1.083
C7: C6 1.498, N8 1.460, H17 1.092, H18 1.095
N8: C7 1.460, H19 1.010, H20 1.012

Angles: C1–N2–C3 111°, C1–N2–C4 115°, C3–N2–C4 111°, N2–C4–O5 120°, N2–C4–C6 125°, O5–C4–C6 59°, C4–O5–C6 60°, C4–C6–O5 60°, C4–C6–C7 122°, O5–C6–C7 115°, C6–C7–N8 109°

Fc1ccc(/C=C/C=C\C=C\C2CC2)cc1

atom x y z
F1 -5.893 1.677 -2.358
C2 -4.763 1.747 -1.634
C3 -4.635 2.743 -0.685
C4 -3.458 2.804 0.050
C5 -2.422 1.886 -0.145
C6 -1.214 1.996 0.671
C7 -0.205 1.106 0.732
C8 0.957 1.304 1.568
C9 1.995 0.447 1.699
C10 2.133 -0.835 1.039
C11 3.195 -1.636 1.222
C12 3.412 -2.940 0.560
C13 4.130 -2.988 -0.769
C14 2.668 -3.327 -0.682
C15 -2.594 0.898 -1.124
C16 -3.760 0.822 -1.870
H17 -5.438 3.448 -0.534
H18 -3.341 3.580 0.796
H19 -1.149 2.885 1.291
H20 -0.257 0.201 0.141
H21 0.984 2.227 2.135
H22 2.805 0.731 2.362
H23 1.340 -1.161 0.379
H24 3.976 -1.311 1.902
H25 3.661 -3.750 1.233
H26 4.833 -3.791 -0.936
H27 4.392 -2.040 -1.215
H28 1.972 -2.615 -1.098
H29 2.379 -4.360 -0.790
H30 -1.806 0.185 -1.317
H31 -3.898 0.067 -2.629

Bonds of each atom but hydrogen, with their lengths:
F1: C2 1.344
C2: F1 1.344, C3 1.382, C16 1.385
C3: C2 1.382, C4 1.389, H17 1.079
C4: C3 1.389, C5 1.398, H18 1.083
C5: C4 1.398, C6 1.462, C15 1.401
C6: C5 1.462, C7 1.347, H19 1.086
C7: C6 1.347, C8 1.445, H20 1.082
C8: C7 1.445, C9 1.352, H21 1.084
C9: C8 1.352, C10 1.449, H22 1.085
C10: C9 1.449, C11 1.343, H23 1.082
C11: C10 1.343, C12 1.478, H24 1.085
C12: C11 1.478, C13 1.511, C14 1.499, H25 1.082
C13: C12 1.511, C14 1.503, H26 1.080, H27 1.080
C14: C12 1.499, C13 1.503, H28 1.079, H29 1.078
C15: C5 1.401, C16 1.386, H30 1.080
C16: C2 1.385, C15 1.386, H31 1.079

Angles: F1–C2–C3 119°, F1–C2–C16 119°, C3–C2–C16 122°, C2–C3–C4 118°, C3–C4–C5 122°, C4–C5–C6 119°, C4–C5–C15 118°, C6–C5–C15 123°, C5–C6–C7 126°, C6–C7–C8 123°, C7–C8–C9 126°, C8–C9–C10 126°, C9–C10–C11 123°, C10–C11–C12 126°, C11–C12–C13 119°, C11–C12–C14 122°, C13–C12–C14 60°, C12–C13–C14 60°, C12–C14–C13 60°, C5–C15–C16 121°, C2–C16–C15 119°

C6=C7 E: C5 and C8 on opposite sides
C8=C9 Z: C7 and C10 on the same side
C10=C11 E: C9 and C12 on opposite sides